**Acidities, computed (isolated molecules, 298.15 K, machine-learned potential, ±3 kJ/mol)**

O=Cc1cccc(S(=O)(=O)NCC(=O)O)c1

ion formed: atom; deprotonation enthalpy (kJ/mol)
- O=Cc1cccc(S(=O)(=O)NCC(=O)[O-])c1: O; 1336.6
- O=Cc1cccc(S(=O)(=O)[N-]CC(=O)O)c1: N; 1342.7
- O=Cc1cccc(S(=O)(=O)N[CH-]C(=O)O)c1: C; 1428.9

O=Cc1cccc(S(=O)(=O)NCC(F)(F)F)c1

- O=Cc1cccc(S(=O)(=O)[N-]CC(F)(F)F)c1: N; 1369.5

O=Cc1cccc(S(=O)(=O)NCC2CC2)c1

- O=Cc1cccc(S(=O)(=O)[N-]CC2CC2)c1: N; 1409.1

O=S(=O)(NCBr)c1cccc(O)c1

- O=S(=O)(NCBr)c1cccc([O-])c1: O; 1398.4

O=S(=O)(NCBr)c1cccc(S)c1

- O=S(=O)(NCBr)c1cccc([S-])c1: S; 1373.4

O=S(=O)(NCC(F)(F)F)c1cccc(Br)c1

- O=S(=O)([N-]CC(F)(F)F)c1cccc(Br)c1: N; 1376.3

O=S(=O)(NCC(F)(F)F)c1cccc(C2CC2)c1

- O=S(=O)([N-]CC(F)(F)F)c1cccc(C2CC2)c1: N; 1397.3

O=S(=O)(NCC(F)(F)F)c1cccc(Cl)c1

- O=S(=O)([N-]CC(F)(F)F)c1cccc(Cl)c1: N; 1377.3